Isomers (calculated, gas phase, 298.15 K)

C12H10FNO3 (±0.3 kcal/mol):

| isomer | ΔH relative to the lowest isomer listed (kcal/mol) |
| --- | --- |
| O=C1NC(=O)[C@H](c2ccc(F)cc2)[C@@H]1[C@H]1CO1 | 1.0 |
| O=C1NC(=O)[C@H](c2ccc(F)cc2)[C@H]1[C@H]1CO1 | 0.0 |
| O=C1NC(=O)[C@H](c2ccc(F)cc2)[C@H]1[C@@H]1CO1 | 0.6 |
| O=C1NC(=O)[C@H](c2ccc(F)cc2)[C@@H]1[C@@H]1CO1 | 1.8 |

C12H17NOS3 (±0.7 kcal/mol):

| isomer | ΔH relative to the lowest isomer listed (kcal/mol) |
| --- | --- |
| Cc1cc(NO)cc(S[C@H]2CCCSC2)c1S | 14.5 |
| NCCS[C@H]1CO[C@@H](Sc2ccccc2)[C@@H]1S | 0.0 |